# Bond dissociation enthalpies of CC(=O)OCC=CC(=O)CC(C)C, computed (gas phase, 298.15 K, from a machine-learned potential, ±0.02 eV)

| bond | radicals formed | bond dissociation enthalpy (eV) |
| --- | --- | --- |
| C-H | CC(=O)OC[C]=CC(=O)CC(C)C + hydrogen atom ([H]) | 4.759 |
| C-H | CC(=O)OCC=[C]C(=O)CC(C)C + hydrogen atom ([H]) | 4.726 |
| C-H | [CH2]C(C)CC(=O)C=CCOC(C)=O + hydrogen atom ([H]) | 4.437 |
| C-C | [CH2]OC(C)=O + [CH]=CC(=O)CC(C)C | 4.332 |
| C-O | acetyl radical (C[C]=O) + CC(C)CC(=O)C=CC[O] | 4.321 |
| C-H | [CH2]C(=O)OCC=CC(=O)CC(C)C + hydrogen atom ([H]) | 4.282 |
| C-H | C[C](C)CC(=O)C=CCOC(C)=O + hydrogen atom ([H]) | 4.190 |
| C-C | [CH]=CCOC(C)=O + CC(C)C[C]=O | 4.180 |
| C-C | methyl radical ([CH3]) + CC(C)CC(=O)C=CCO[C]=O | 4.110 |
| C-H | CC(=O)OCC=CC(=O)[CH]C(C)C + hydrogen atom ([H]) | 3.962 |
| C-C | C[CH]CC(=O)C=CCOC(C)=O + methyl radical ([CH3]) | 3.832 |
| C-C | CC(=O)OCC=C[C]=O + [CH2]C(C)C | 3.644 |
| C-C | [CH2]C(=O)C=CCOC(C)=O + isopropyl radical (C[CH]C) | 3.594 |
| C-H | CC(=O)O[CH]C=CC(=O)CC(C)C + hydrogen atom ([H]) | 3.456 |
| C-O | CC([O])=O + [CH2]C=CC(=O)CC(C)C | 3.060 |